Computed bond dissociation enthalpy by substituent (gas phase, 298.15 K, ±0.5 kcal/mol):

substituent: molecule | product | bond dissociation enthalpy (kcal/mol)
oxiranyl: O=C(Cc1ccco1)SCC1CO1 | O=[C]SCC1CO1 + [CH2]c1ccco1 | 66.2
cyclopropyl: O=C(Cc1ccco1)SCC1CC1 | O=[C]SCC1CC1 + [CH2]c1ccco1 | 66.6
phenyl: O=C(Cc1ccco1)SCc1ccccc1 | O=[C]SCc1ccccc1 + [CH2]c1ccco1 | 66.7
H: CSC(=O)Cc1ccco1 | CS[C]=O + [CH2]c1ccco1 | 66.9
4-pyridyl: O=C(Cc1ccco1)SCc1ccncc1 | O=[C]SCc1ccncc1 + [CH2]c1ccco1 | 67.0
2-oxopropyl: CC(=O)CCSC(=O)Cc1ccco1 | CC(=O)CCS[C]=O + [CH2]c1ccco1 | 67.1

chloro: ClC1CCCCC1 | ClC1[CH]CCCC1 + [H] | 98.4
benzyl: c1ccc(CC2CCCCC2)cc1 | [CH]1CCCCC1Cc1ccccc1 + [H] | 99.3
acetamido: CC(=O)NC1CCCCC1 | CC(=O)NC1[CH]CCCC1 + [H] | 99.5
nitro: O=[N+]([O-])C1CCCCC1 | O=[N+]([O-])C1[CH]CCCC1 + [H] | 99.7
hydroxy: OC1CCCCC1 | OC1[CH]CCCC1 + [H] | 99.7
methylsulfonyl: CS(=O)(=O)C1CCCCC1 | CS(=O)(=O)C1[CH]CCCC1 + [H] | 99.8
fluoro: FC1CCCCC1 | FC1[CH]CCCC1 + [H] | 100.2
cyano: N#CC1CCCCC1 | N#CC1[CH]CCCC1 + [H] | 100.4